Binding of pairs of molecules (calculated, gas phase, best geometry found, against the relaxed molecules far apart, from a machine-learned potential, ±0.004 eV)

pair	energy gained on contact (eV)	closest contact
CSCN(C)C with dimethyl sulfide (CSC)	0.138	S···H 2.94 Å
C=C(C)[C@@H]1CO1 with pyrrole (c1cc[nH]c1)	0.271	O···H 1.97 Å
cyanide ([C-]#N) with dimethyl ether (COC)	0.325	N···H 2.47 Å